Geometry (computed, isolated molecules, Å, at the energy minimum)

O=C(O)[C@H](C[C@@H]1CO1)c1ccc(C(F)(F)F)cc1, C12H11F3O3:

Rotational constants (GHz): 0.899, 0.175, 0.165

29
O=C(O)[C@H](C[C@@H]1CO1)c1ccc(C(F)(F)F)cc1
F -4.28 0.76 2.87
O 3.25 -1.96 -1.43
C -2.05 0.99 2.16
H 2.11 -1.20 -3.05
H 2.18 -3.80 -1.34
H -0.08 -1.43 -1.81
H 3.12 -3.49 -2.90
O 1.56 2.23 -1.52
F -3.35 2.67 3.16
C 2.01 -1.75 -2.12
C -3.12 1.35 3.15
H -0.46 1.09 3.60
C -1.40 0.48 -0.10
H 1.30 0.58 1.94
C 0.94 1.08 -1.85
C 1.01 0.07 -0.72
H -3.43 0.82 0.52
F -2.78 1.00 4.39
O 0.39 0.91 -2.90
C 0.85 -1.35 -1.25
C 2.60 -3.08 -2.04
C 0.26 0.63 1.63
C -2.39 0.77 0.83
H 0.80 -2.03 -0.40
C -0.07 0.41 0.29
H -1.67 0.32 -1.14
H 1.98 0.17 -0.24
H 1.44 2.83 -2.27
C -0.72 0.92 2.56

CC(=O)/C=N/C(=O)Cc1ccco1, C9H9NO3:

Rotational constants (GHz): 0.986, 0.637, 0.470

22
CC(=O)/C=N/C(=O)Cc1ccco1
O -1.74 -2.70 -0.58
H -0.73 -0.83 -2.62
O 1.73 -1.08 -0.40
C -1.23 0.57 2.25
H 3.18 1.81 -0.88
H -0.43 -1.42 1.75
H -1.42 2.17 0.86
H 3.38 -0.43 0.67
C 1.43 0.68 -1.74
C -0.18 -1.37 -1.84
C 0.97 -0.55 -1.40
H 0.13 -2.34 -2.25
H -2.07 2.50 2.50
H -2.95 1.45 1.34
O -0.82 0.48 3.39
C 2.69 -0.16 -0.11
C -0.98 -0.58 1.32
C 2.56 0.93 -0.90
H 1.02 1.32 -2.50
C -1.97 1.76 1.71
N -1.39 -0.54 0.12
C -1.16 -1.66 -0.71

FC(F)(F)[C@H]1C=CCC[C@H]1Cc1ccccc1, C14H15F3:

Rotational constants (GHz): 0.849, 0.292, 0.242

32
FC(F)(F)[C@H]1C=CCC[C@H]1Cc1ccccc1
C 0.63 -2.25 0.84
H 0.85 1.17 -1.03
H -3.15 2.50 -0.02
H -1.33 -0.71 -0.00
C 1.77 -1.53 -1.15
C 1.69 -3.12 1.12
H 3.59 -3.87 0.49
C -1.10 2.02 -0.74
H 1.79 -0.92 -2.04
C -2.20 2.07 0.28
C -0.77 1.02 2.03
C -0.45 -0.48 -0.61
C -0.02 0.98 -0.39
F -0.71 1.68 -3.05
C 2.78 -3.19 0.27
F -2.35 2.97 -2.49
H -0.22 -2.21 1.50
C -1.67 1.87 -2.13
H 1.64 -3.74 2.01
H -2.88 1.67 2.21
H -0.92 -0.05 2.22
C -2.05 1.62 1.53
C 2.82 -2.40 -0.87
C 0.39 1.24 1.07
H 1.23 0.60 1.33
H -0.75 -0.61 -1.65
H 0.73 2.28 1.15
H -0.53 1.45 3.01
C 0.66 -1.44 -0.30
F -2.53 0.84 -2.25
H -0.61 3.00 -0.78
H 3.66 -2.46 -1.55

FC(F)(F)[C@H]1C=CCC[C@@H]1Cc1ccccc1, C14H15F3:

Rotational constants (GHz): 0.707, 0.334, 0.282

32
FC(F)(F)[C@H]1C=CCC[C@@H]1Cc1ccccc1
F 1.14 3.20 1.17
C -0.28 -0.52 -2.57
C 0.64 0.67 2.30
H -0.04 -1.65 0.63
C 1.62 -1.35 -1.35
C -2.03 0.11 1.54
H 0.30 -0.35 4.08
H 2.05 -1.72 -0.43
F -0.21 2.91 -0.48
C -1.44 -0.63 2.74
C -1.01 0.27 0.42
H -1.37 -1.70 2.54
C -0.59 -1.10 -0.14
H -2.11 -0.54 3.60
C 0.22 1.05 0.90
C -0.09 -0.09 3.11
H -1.47 0.83 -0.40
C 0.51 -0.40 -3.71
H 3.45 -1.50 -2.45
C 2.41 -1.23 -2.49
H 2.47 -0.66 -4.56
H 1.05 0.85 0.22
F -0.97 3.02 1.53
H -2.90 -0.43 1.16
C 0.27 -1.00 -1.37
H -1.32 -0.25 -2.61
H 0.07 -0.04 -4.63
C 1.85 -0.75 -3.67
H 1.61 1.03 2.63
H -2.38 1.09 1.86
C 0.04 2.55 0.79
H -1.49 -1.66 -0.37